A relaxed molecule: calculated positions (Å); atoms in the order of the SMILES, hydrogens last

| atom | x (Å) | y (Å) | z (Å) |
| --- | --- | --- | --- |
| C1 | 0.433 | 5.291 | -0.488 |
| C2 | -0.931 | 5.032 | -1.080 |
| O3 | -1.614 | 5.943 | -1.511 |
| C4 | -1.440 | 3.648 | -1.136 |
| C5 | -0.767 | 2.571 | -0.688 |
| C6 | -1.300 | 1.230 | -0.760 |
| C7 | -0.681 | 0.107 | -0.327 |
| C8 | 0.630 | 0.037 | 0.287 |
| C9 | 1.215 | -1.106 | 0.706 |
| Si10 | 0.549 | -2.856 | 0.623 |
| C11 | 0.241 | -3.365 | -1.149 |
| C12 | -1.027 | -3.010 | 1.618 |
| C13 | 1.857 | -3.961 | 1.364 |
| H14 | 0.636 | 6.356 | -0.535 |
| H15 | 0.470 | 4.957 | 0.548 |
| H16 | 1.200 | 4.748 | -1.040 |
| H17 | -2.424 | 3.543 | -1.576 |
| H18 | 0.214 | 2.709 | -0.253 |
| H19 | -2.285 | 1.133 | -1.201 |
| H20 | -1.210 | -0.829 | -0.450 |
| H21 | 1.163 | 0.973 | 0.414 |
| H22 | 2.202 | -0.988 | 1.147 |
| H23 | -0.070 | -4.411 | -1.197 |
| H24 | -0.538 | -2.765 | -1.621 |
| H25 | 1.148 | -3.257 | -1.746 |
| H26 | -0.861 | -2.712 | 2.654 |
| H27 | -1.378 | -4.044 | 1.619 |
| H28 | -1.828 | -2.388 | 1.218 |
| H29 | 2.791 | -3.896 | 0.805 |
| H30 | 1.537 | -5.004 | 1.359 |
| H31 | 2.068 | -3.683 | 2.398 |

SMILES: CC(=O)/C=C/C=C\C=C/[Si](C)(C)C